Calculated conformers of NN[C@]1(Br)CC[C@H]2C[C@H]3[C@@H](C[C@H](N)N[C@H]3O)S[C@@H]2C1 (gas phase, atoms numbered as in the SMILES, hydrogens last, machine-learned potential, ±0.004 eV)

conformer	shape	relative energy (eV)
1	H20-N1-N2-C3 -81°; N1-N2-C3-Br4 -58°; C11-C12-N13-H35 67°; N14-C15-O16-H39 -63°	0.000
2	H20-N1-N2-C3 82°; N1-N2-C3-Br4 -62°; C11-C12-N13-H35 -70°; N14-C15-O16-H39 70°	0.091
3	H20-N1-N2-C3 82°; N1-N2-C3-Br4 -63°; C11-C12-N13-H35 67°; N14-C15-O16-H39 -160°	0.093
4	H20-N1-N2-C3 -81°; N1-N2-C3-Br4 -60°; C11-C12-N13-H35 174°; N14-C15-O16-H39 -44°	0.228
5	H20-N1-N2-C3 83°; N1-N2-C3-Br4 -63°; C11-C12-N13-H35 170°; N14-C15-O16-H39 -165°	0.240